Computed forces (hartree/bohr, ±0.00018) and positions (bohr), distorted molecules. Atoms in the order of the SMILES, hydrogens last

## CC(=O)CC[C@H](O)[C@@H](O)C(F)F

Energy above the relaxed shape: 0.0585 hartree

atom Fx Fy Fz x y z
C1 0.1221 -0.0321 0.0005 -2.308 5.192 -2.577
C2 0.0275 0.0475 -0.0023 -2.621 2.359 -2.609
O3 -0.0030 -0.0362 -0.0103 -1.891 1.330 -4.505
C4 -0.0147 0.0178 0.0178 -3.367 1.145 -0.213
C5 -0.0550 0.0604 0.0663 -1.145 -0.069 1.245
C6 0.0658 -0.0445 0.0058 0.531 -1.551 -0.219
O7 -0.0224 0.0359 -0.0385 -0.643 -3.451 -1.678
C8 0.0374 0.0515 -0.0514 2.279 -3.249 1.547
O9 0.0277 0.0000 0.0245 3.726 -4.810 -0.022
C10 -0.0725 -0.0464 0.0393 4.240 -1.694 3.057
F11 0.0318 0.0565 -0.0404 5.073 0.186 1.848
F12 0.0005 0.0030 -0.0011 2.930 -0.754 5.152
H13 -0.0879 0.0545 0.0137 -3.839 6.124 -2.162
H14 -0.0231 -0.0044 0.0058 -1.175 5.822 -4.238
H15 -0.0194 -0.0135 -0.0133 -0.930 5.727 -0.986
H16 0.0221 -0.0245 -0.0083 -4.539 2.595 0.892
H17 -0.0248 -0.0250 -0.0059 -4.569 -0.340 -0.718
H18 0.0024 -0.0054 -0.0204 -1.952 -0.974 2.980
H19 0.0080 -0.0023 -0.0088 -0.161 1.493 2.200
H20 -0.0034 -0.0144 0.0014 1.725 -0.264 -1.374
H21 0.0072 -0.0292 0.0136 -1.369 -2.356 -3.058
H22 -0.0289 -0.0256 0.0318 1.151 -4.257 2.760
H23 -0.0210 -0.0064 -0.0212 2.768 -5.300 -1.420
H24 0.0238 -0.0172 0.0012 5.668 -2.800 3.887

## C=C[C@H](Br)S/C=C\c1ccc(C(F)(F)F)cc1

Energy above the relaxed shape: 0.0103 hartree

atom Fx Fy Fz x y z
C1 -0.0010 0.0006 0.0002 -8.472 -4.079 4.306
C2 0.0005 -0.0002 -0.0004 -6.320 -5.004 3.392
C3 0.0004 -0.0002 0.0000 -5.467 -4.514 0.760
Br4 -0.0001 0.0001 0.0001 -5.382 -7.747 -1.098
S5 0.0001 0.0001 -0.0001 -2.430 -3.002 0.847
C6 -0.0005 -0.0005 -0.0002 -2.015 -2.397 -2.371
C7 0.0000 0.0000 0.0002 -0.322 -0.834 -3.437
C8 0.0004 0.0002 0.0000 1.583 0.761 -2.231
C9 -0.0007 0.0000 0.0001 2.526 2.829 -3.597
C10 -0.0001 -0.0004 0.0008 4.303 4.440 -2.561
C11 0.0010 -0.0087 0.0000 5.203 3.993 -0.128
C12 0.0237 -0.0795 -0.0070 7.130 5.765 0.952
F13 0.0113 -0.0072 -0.0059 9.226 5.841 -0.472
F14 -0.0407 0.1056 0.0048 6.323 7.949 1.053
F15 0.0055 -0.0098 0.0092 7.836 5.118 3.285
C16 -0.0007 0.0000 -0.0018 4.333 1.934 1.242
C17 -0.0002 0.0003 -0.0001 2.537 0.327 0.194
H18 0.0002 -0.0002 0.0001 -9.710 -2.931 3.153
H19 0.0001 -0.0001 0.0001 -9.045 -4.448 6.229
H20 0.0002 -0.0002 0.0001 -5.086 -6.161 4.543
H21 -0.0003 0.0002 -0.0002 -6.808 -3.361 -0.278
H22 0.0003 0.0002 0.0002 -3.284 -3.454 -3.579
H23 0.0000 0.0000 -0.0001 -0.415 -0.694 -5.477
H24 0.0000 -0.0001 -0.0001 1.829 3.173 -5.488
H25 0.0003 0.0002 -0.0006 4.997 6.036 -3.629
H26 0.0004 -0.0001 0.0004 5.058 1.573 3.113
H27 -0.0002 -0.0003 0.0002 1.938 -1.300 1.268